**Conformers (calculated, gas phase, atoms numbered as in the SMILES, hydrogens last, ±0.1 kcal/mol)**

**NC(=O)/C=C/[C@H](C=O)c1ccncc1**

conformer: shape | ΔE (kcal/mol)
1: H15-N1-C2-O3 -179°; N1-C2-C4-C5 180°; C4-C5-C6-C7 -119°; C5-C6-C7-O8 123°; C5-C6-C9-C10 -148° | 0.00
2: H15-N1-C2-O3 -9°; N1-C2-C4-C5 27°; C4-C5-C6-C7 134°; C5-C6-C7-O8 -1°; C5-C6-C9-C10 73° | 0.19
3: H15-N1-C2-O3 -6°; N1-C2-C4-C5 -178°; C4-C5-C6-C7 129°; C5-C6-C7-O8 100°; C5-C6-C9-C10 64° | 0.20
4: H15-N1-C2-O3 -170°; N1-C2-C4-C5 -177°; C4-C5-C6-C7 -122°; C5-C6-C7-O8 -5°; C5-C6-C9-C10 -112° | 0.25
5: H15-N1-C2-O3 159°; N1-C2-C4-C5 -24°; C4-C5-C6-C7 -123°; C5-C6-C7-O8 -8°; C5-C6-C9-C10 -104° | 0.39

**NC(=O)/C=C\[C@H](C=O)c1ccncc1**

1: H15-N1-C2-O3 1°; N1-C2-C4-C5 174°; C4-C5-C6-C7 -144°; C5-C6-C7-O8 -5°; C5-C6-C9-C10 73° | 0.00
2: H15-N1-C2-O3 5°; N1-C2-C4-C5 -176°; C4-C5-C6-C7 -65°; C5-C6-C7-O8 -35°; C5-C6-C9-C10 -120° | 1.00